## Vibrations (calculated, isolated molecules, harmonic)

### C[C@H]1C[C@H](C(F)(F)F)C[C@](Cl)(OC(F)(F)F)[C@H]1Sc1c[nH]nn1, C11H12ClF6N3OS

Frequencies (harmonic, cm-1): 21, 35, 39, 48, 52, 72, 85, 104, 114, 138, 154, 175, 192, 213, 231, 240, 257, 274, 290, 301, 334, 342, 385, 395, 451, 460, 484, 489, 513, 533, 558, 573, 584, 603, 624, 638, 671, 675, 712, 726, 730, 793, 805, 848, 856, 886, 919, 933, 962, 983, 1004, 1009, 1037, 1056, 1070, 1103, 1116, 1128, 1137, 1151, 1160, 1182, 1212, 1215, 1216, 1253, 1257, 1268, 1285, 1291, 1299, 1314, 1315, 1327, 1341, 1350, 1370, 1390, 1403, 1430, 1436, 1482, 1489, 1503, 1508, 1512, 1548, 3042, 3048, 3054, 3060, 3064, 3080, 3104, 3116, 3135, 3143, 3296, 3665
Zero-point energy: 153.6 kcal/mol
Entropy at 298.15 K (vibrations below 60 cm^-1 counted as 60): 640.0 J/(mol K)
Rotational constants (GHz): 0.335, 0.161, 0.138

### C[C@H]1C[C@@H](C(F)(F)F)C[C@@H](S(C)(=O)=O)O1, C8H13F3O3S

Frequencies (harmonic, cm-1): 42, 50, 82, 103, 113, 160, 163, 189, 223, 228, 242, 265, 291, 309, 331, 353, 427, 448, 480, 494, 512, 536, 553, 586, 591, 696, 768, 814, 852, 877, 915, 930, 933, 974, 987, 997, 1035, 1108, 1127, 1137, 1159, 1174, 1184, 1189, 1214, 1226, 1264, 1292, 1308, 1317, 1335, 1350, 1361, 1377, 1390, 1400, 1403, 1429, 1435, 1457, 1465, 1484, 1493, 1502, 1508, 2974, 2996, 3044, 3050, 3054, 3066, 3069, 3111, 3132, 3134, 3138, 3168, 3189
Zero-point energy: 136.9 kcal/mol
Entropy at 298.15 K (vibrations below 60 cm^-1 counted as 60): 513.2 J/(mol K)
Rotational constants (GHz): 0.822, 0.341, 0.269

### C[C@H]1C[C@H](C(F)(F)F)CN1, C6H10F3N

Frequencies (harmonic, cm-1): 44, 79, 161, 209, 236, 266, 297, 338, 420, 470, 520, 557, 587, 658, 675, 787, 832, 894, 925, 960, 972, 1034, 1069, 1076, 1109, 1152, 1156, 1190, 1207, 1233, 1242, 1303, 1308, 1314, 1333, 1390, 1392, 1420, 1432, 1451, 1497, 1501, 1507, 1527, 2949, 2992, 3038, 3075, 3102, 3114, 3116, 3124, 3130, 3534
Zero-point energy: 102.8 kcal/mol
Entropy at 298.15 K (vibrations below 60 cm^-1 counted as 60): 398.7 J/(mol K)
Rotational constants (GHz): 2.692, 0.838, 0.750

### C[C@H]1C[C@@H](C(F)(F)F)CN1, C6H10F3N

Frequencies (harmonic, cm-1): 47, 74, 144, 224, 236, 250, 297, 336, 420, 472, 512, 558, 593, 657, 669, 794, 823, 898, 924, 961, 975, 1008, 1074, 1085, 1105, 1152, 1162, 1187, 1205, 1237, 1250, 1291, 1304, 1317, 1339, 1388, 1398, 1419, 1432, 1452, 1495, 1501, 1506, 1529, 2927, 2994, 3038, 3070, 3094, 3100, 3114, 3125, 3133, 3541
Zero-point energy: 102.7 kcal/mol
Entropy at 298.15 K (vibrations below 60 cm^-1 counted as 60): 400.1 J/(mol K)
Rotational constants (GHz): 2.643, 0.848, 0.767

### C[C@H]1C[C@H](C(F)F)CS[C@@H]1OC(F)(F)F, C8H11F5OS

Frequencies (harmonic, cm-1): 38, 42, 54, 71, 103, 116, 183, 216, 241, 245, 270, 308, 328, 364, 384, 419, 433, 467, 491, 522, 556, 628, 639, 666, 687, 718, 811, 848, 870, 885, 929, 958, 988, 1040, 1081, 1093, 1106, 1107, 1136, 1146, 1174, 1191, 1204, 1248, 1260, 1270, 1299, 1313, 1330, 1332, 1347, 1364, 1396, 1406, 1411, 1419, 1456, 1473, 1493, 1505, 1512, 3022, 3038, 3041, 3043, 3055, 3056, 3097, 3113, 3122, 3123, 3141
Zero-point energy: 122.1 kcal/mol
Entropy at 298.15 K (vibrations below 60 cm^-1 counted as 60): 508.1 J/(mol K)
Rotational constants (GHz): 1.111, 0.283, 0.252

### C[C@H]1C[C@H](C(N)=O)[C@H](C(F)F)[C@@H]2N[C@@H](O[C@@H]3CCCNC3)CC[C@@H]21, C17H29F2N3O2

Frequencies (harmonic, cm-1): 22, 28, 36, 43, 62, 84, 100, 103, 122, 130, 139, 196, 206, 209, 232, 241, 260, 271, 278, 289, 318, 328, 336, 340, 364, 388, 421, 441, 450, 463, 494, 497, 524, 549, 560, 574, 615, 628, 655, 664, 679, 754, 758, 770, 778, 802, 815, 837, 853, 881, 889, 904, 912, 922, 927, 954, 958, 974, 990, 1007, 1044, 1046, 1054, 1066, 1067, 1083, 1094, 1108, 1109, 1115, 1121, 1124, 1142, 1151, 1162, 1169, 1171, 1184, 1190, 1198, 1221, 1238, 1246, 1268, 1270, 1276, 1286, 1303, 1310, 1328, 1331, 1332, 1335, 1342, 1348, 1349, 1362, 1368, 1373, 1375, 1387, 1391, 1394, 1394, 1406, 1410, 1414, 1416, 1419, 1449, 1454, 1481, 1483, 1494, 1497, 1498, 1499, 1506, 1507, 1509, 1513, 1541, 1633, 1747, 2986, 3010, 3022, 3024, 3024, 3029, 3032, 3036, 3040, 3045, 3055, 3055, 3058, 3060, 3064, 3074, 3076, 3090, 3094, 3097, 3098, 3100, 3103, 3116, 3135, 3526, 3528, 3596, 3735
Zero-point energy: 293.1 kcal/mol
Entropy at 298.15 K (vibrations below 60 cm^-1 counted as 60): 657.6 J/(mol K)
Rotational constants (GHz): 0.367, 0.164, 0.133